Bond strengths (calculated, gas phase, 298.15 K, ±2 kJ/mol):

C=Cc1ccc(N)nc1

bond,radicals formed,bond dissociation enthalpy (kJ/mol)
C-C,vinyl radical ([CH]=C) + Nc1cc[c]cn1,494
C-N,C=Cc1cc[c]nc1 + amino radical ([NH2]),442
C-H,[CH]=Cc1ccc(N)nc1 + hydrogen atom ([H]),464
C-H,C=[C]c1ccc(N)nc1 + hydrogen atom ([H]),435
C-H,C=Cc1[c]cc(N)nc1 + hydrogen atom ([H]),468
C-H,C=Cc1c[c]c(N)nc1 + hydrogen atom ([H]),472
N-H,C=Cc1ccc([NH])nc1 + hydrogen atom ([H]),388
C-H,C=Cc1[c]nc(N)cc1 + hydrogen atom ([H]),450

C=Cc1ccc(NC(C)=O)cn1

bond,radicals formed,bond dissociation enthalpy (kJ/mol)
C-C,vinyl radical ([CH]=C) + CC(=O)Nc1cc[c]nc1,476
C-N,C=Cc1cc[c]cn1 + CC([NH])=O,462
C-N,C=Cc1ccc([NH])cn1 + acetyl radical (C[C]=O),340
C-C,C=Cc1ccc(N[C]=O)cn1 + methyl radical ([CH3]),370
C-H,[CH]=Cc1ccc(NC(C)=O)cn1 + hydrogen atom ([H]),466
C-H,C=[C]c1ccc(NC(C)=O)cn1 + hydrogen atom ([H]),448
C-H,C=Cc1[c]cc(NC(C)=O)cn1 + hydrogen atom ([H]),471
C-H,C=Cc1c[c]c(NC(C)=O)cn1 + hydrogen atom ([H]),475
N-H,C=Cc1ccc([N]C(C)=O)cn1 + hydrogen atom ([H]),396
C-H,[CH2]C(=O)Nc1ccc(C=C)nc1 + hydrogen atom ([H]),410
C-H,C=Cc1ccc(NC(C)=O)[c]n1 + hydrogen atom ([H]),440

C=Cc1ccc(NC(C)=O)nc1

bond,radicals formed,bond dissociation enthalpy (kJ/mol)
C-C,vinyl radical ([CH]=C) + CC(=O)Nc1cc[c]cn1,492
C-N,C=Cc1cc[c]nc1 + CC([NH])=O,466
C-N,C=Cc1ccc([NH])nc1 + acetyl radical (C[C]=O),356
C-C,C=Cc1ccc(N[C]=O)nc1 + methyl radical ([CH3]),371
C-H,[CH]=Cc1ccc(NC(C)=O)nc1 + hydrogen atom ([H]),465
C-H,C=[C]c1ccc(NC(C)=O)nc1 + hydrogen atom ([H]),434
C-H,C=Cc1[c]cc(NC(C)=O)nc1 + hydrogen atom ([H]),468
C-H,C=Cc1c[c]c(NC(C)=O)nc1 + hydrogen atom ([H]),477
N-H,C=Cc1ccc([N]C(C)=O)nc1 + hydrogen atom ([H]),428
C-H,[CH2]C(=O)Nc1ccc(C=C)cn1 + hydrogen atom ([H]),409
C-H,C=Cc1[c]nc(NC(C)=O)cc1 + hydrogen atom ([H]),452

C=Cc1ccc(O)cn1

bond,radicals formed,bond dissociation enthalpy (kJ/mol)
C-C,vinyl radical ([CH]=C) + Oc1cc[c]nc1,474
C-O,C=Cc1cc[c]cn1 + hydroxyl radical ([OH]),466
C-H,[CH]=Cc1ccc(O)cn1 + hydrogen atom ([H]),465
C-H,C=[C]c1ccc(O)cn1 + hydrogen atom ([H]),444
C-H,C=Cc1[c]cc(O)cn1 + hydrogen atom ([H]),472
C-H,C=Cc1c[c]c(O)cn1 + hydrogen atom ([H]),473
O-H,C=Cc1ccc([O])cn1 + hydrogen atom ([H]),354
C-H,C=Cc1ccc(O)[c]n1 + hydrogen atom ([H]),441